Calculated enthalpies of homolysis (isolated molecules, 298.15 K, from a machine-learned potential, ±1.9 kJ/mol)

**Nc1cscc1C1CC1**

{"bond": "N-H", "radicals_formed": "[NH]c1cscc1C1CC1 + [H]", "enthalpy_of_homolysis_kj_per_mol": 367.8}
{"bond": "C-H", "radicals_formed": "Nc1cscc1[C]1CC1 + [H]", "enthalpy_of_homolysis_kj_per_mol": 409.4}
{"bond": "C-N", "radicals_formed": "[NH2] + [c]1cscc1C1CC1", "enthalpy_of_homolysis_kj_per_mol": 437.7}
{"bond": "C-H", "radicals_formed": "Nc1cscc1C1[CH]C1 + [H]", "enthalpy_of_homolysis_kj_per_mol": 456.2}
{"bond": "C-C", "radicals_formed": "Nc1[c]csc1 + [CH]1CC1", "enthalpy_of_homolysis_kj_per_mol": 486.3}
{"bond": "C-H", "radicals_formed": "Nc1cs[c]c1C1CC1 + [H]", "enthalpy_of_homolysis_kj_per_mol": 492.5}
{"bond": "C-H", "radicals_formed": "Nc1[c]scc1C1CC1 + [H]", "enthalpy_of_homolysis_kj_per_mol": 494.6}

**Nc1cscc1CO**

{"bond": "C-O", "radicals_formed": "[CH2]c1cscc1N + [OH]", "enthalpy_of_homolysis_kj_per_mol": 349.2}
{"bond": "C-H", "radicals_formed": "Nc1cscc1[CH]O + [H]", "enthalpy_of_homolysis_kj_per_mol": 362.0}
{"bond": "N-H", "radicals_formed": "[NH]c1cscc1CO + [H]", "enthalpy_of_homolysis_kj_per_mol": 365.8}
{"bond": "C-C", "radicals_formed": "Nc1[c]csc1 + [CH2]O", "enthalpy_of_homolysis_kj_per_mol": 438.1}
{"bond": "O-H", "radicals_formed": "Nc1cscc1C[O] + [H]", "enthalpy_of_homolysis_kj_per_mol": 444.9}
{"bond": "C-N", "radicals_formed": "[NH2] + OCc1[c]csc1", "enthalpy_of_homolysis_kj_per_mol": 448.9}
{"bond": "C-H", "radicals_formed": "Nc1cs[c]c1CO + [H]", "enthalpy_of_homolysis_kj_per_mol": 492.1}
{"bond": "C-H", "radicals_formed": "Nc1[c]scc1CO + [H]", "enthalpy_of_homolysis_kj_per_mol": 495.4}

**Nc1cscc1F**

{"bond": "N-H", "radicals_formed": "[NH]c1cscc1F + [H]", "enthalpy_of_homolysis_kj_per_mol": 370.7}
{"bond": "C-N", "radicals_formed": "[NH2] + Fc1[c]csc1", "enthalpy_of_homolysis_kj_per_mol": 444.2}
{"bond": "C-H", "radicals_formed": "Nc1[c]scc1F + [H]", "enthalpy_of_homolysis_kj_per_mol": 496.5}
{"bond": "C-H", "radicals_formed": "Nc1cs[c]c1F + [H]", "enthalpy_of_homolysis_kj_per_mol": 502.3}
{"bond": "C-F", "radicals_formed": "Nc1[c]csc1 + [F]", "enthalpy_of_homolysis_kj_per_mol": 526.6}

**Nc1cscc1N**

{"bond": "N-H", "radicals_formed": "[NH]c1cscc1N + [H]", "enthalpy_of_homolysis_kj_per_mol": 355.2}
{"bond": "C-N", "radicals_formed": "[NH2] + Nc1[c]csc1", "enthalpy_of_homolysis_kj_per_mol": 442.4}
{"bond": "C-H", "radicals_formed": "Nc1[c]scc1N + [H]", "enthalpy_of_homolysis_kj_per_mol": 494.9}

**Nc1cscc1O**

{"bond": "O-H", "radicals_formed": "Nc1cscc1[O] + [H]", "enthalpy_of_homolysis_kj_per_mol": 325.7}
{"bond": "N-H", "radicals_formed": "[NH]c1cscc1O + [H]", "enthalpy_of_homolysis_kj_per_mol": 348.5}
{"bond": "C-N", "radicals_formed": "[NH2] + Oc1[c]csc1", "enthalpy_of_homolysis_kj_per_mol": 442.2}
{"bond": "C-O", "radicals_formed": "Nc1[c]csc1 + [OH]", "enthalpy_of_homolysis_kj_per_mol": 468.7}
{"bond": "C-H", "radicals_formed": "Nc1[c]scc1O + [H]", "enthalpy_of_homolysis_kj_per_mol": 493.5}
{"bond": "C-H", "radicals_formed": "Nc1cs[c]c1O + [H]", "enthalpy_of_homolysis_kj_per_mol": 497.0}

**Nc1cscc1S**

{"bond": "S-H", "radicals_formed": "Nc1cscc1[S] + [H]", "enthalpy_of_homolysis_kj_per_mol": 319.4}
{"bond": "N-H", "radicals_formed": "[NH]c1cscc1S + [H]", "enthalpy_of_homolysis_kj_per_mol": 365.4}
{"bond": "C-S", "radicals_formed": "Nc1[c]csc1 + [SH]", "enthalpy_of_homolysis_kj_per_mol": 387.0}
{"bond": "C-N", "radicals_formed": "[NH2] + Sc1[c]csc1", "enthalpy_of_homolysis_kj_per_mol": 449.8}
{"bond": "C-H", "radicals_formed": "Nc1[c]scc1S + [H]", "enthalpy_of_homolysis_kj_per_mol": 494.4}
{"bond": "C-H", "radicals_formed": "Nc1cs[c]c1S + [H]", "enthalpy_of_homolysis_kj_per_mol": 496.2}

**O=C(O)c1ccsc1**

{"bond": "C-O", "radicals_formed": "O=[C]c1ccsc1 + [OH]", "enthalpy_of_homolysis_kj_per_mol": 458.5}
{"bond": "C-C", "radicals_formed": "O=[C]O + [c]1ccsc1", "enthalpy_of_homolysis_kj_per_mol": 459.7}
{"bond": "O-H", "radicals_formed": "[O]C(=O)c1ccsc1 + [H]", "enthalpy_of_homolysis_kj_per_mol": 460.7}
{"bond": "C-H", "radicals_formed": "O=C(O)c1[c]csc1 + [H]", "enthalpy_of_homolysis_kj_per_mol": 489.8}
{"bond": "C-H", "radicals_formed": "O=C(O)c1c[c]sc1 + [H]", "enthalpy_of_homolysis_kj_per_mol": 494.6}
{"bond": "C-H", "radicals_formed": "O=C(O)c1[c]scc1 + [H]", "enthalpy_of_homolysis_kj_per_mol": 498.2}

**O=C(O)c1cscc1F**

{"bond": "C-C", "radicals_formed": "O=[C]O + Fc1[c]csc1", "enthalpy_of_homolysis_kj_per_mol": 454.4}
{"bond": "C-O", "radicals_formed": "O=[C]c1cscc1F + [OH]", "enthalpy_of_homolysis_kj_per_mol": 455.8}
{"bond": "O-H", "radicals_formed": "[O]C(=O)c1cscc1F + [H]", "enthalpy_of_homolysis_kj_per_mol": 460.7}
{"bond": "C-H", "radicals_formed": "O=C(O)c1[c]scc1F + [H]", "enthalpy_of_homolysis_kj_per_mol": 499.1}
{"bond": "C-H", "radicals_formed": "O=C(O)c1cs[c]c1F + [H]", "enthalpy_of_homolysis_kj_per_mol": 503.7}
{"bond": "C-F", "radicals_formed": "O=C(O)c1[c]csc1 + [F]", "enthalpy_of_homolysis_kj_per_mol": 518.9}